# Geometry (calculated, isolated molecules, Å, at the energy minimum)

## C(=C/c1ccco1)/OCc1cccs1, C11H10O2S

Rotational constants (GHz): 1.472, 0.285, 0.271

24
C11H10O2S
C -1.182 -0.594 0.271
C -1.948 0.343 -0.301
C -1.750 0.891 -1.618
C -0.846 0.687 -2.621
C -1.206 1.582 -3.675
C -2.296 2.260 -3.240
O -2.645 1.856 -1.992
O -0.138 -1.163 -0.385
C 0.706 -1.963 0.440
C 1.470 -1.156 1.436
C 1.466 -1.284 2.798
C 2.316 -0.345 3.444
C 2.941 0.481 2.554
S 2.506 0.122 0.938
H -1.371 -0.950 1.275
H -2.782 0.724 0.268
H -0.035 -0.016 -2.595
H -0.719 1.705 -4.626
H -2.913 3.024 -3.676
H 0.113 -2.713 0.971
H 1.368 -2.475 -0.255
H 0.876 -2.027 3.314
H 2.449 -0.279 4.512
H 3.622 1.288 2.763

## C=CCNC(=O)CCCO, C7H13NO2

Rotational constants (GHz): 2.331, 0.663, 0.635

23
C7H13NO2
C 2.386 1.143 2.680
C 1.958 0.580 1.552
C 1.558 -0.860 1.441
N 0.184 -1.010 0.991
C -0.132 -1.038 -0.325
O 0.730 -1.057 -1.198
C -1.603 -1.012 -0.662
C -2.073 0.397 -1.049
C -1.171 1.070 -2.079
O -0.882 0.231 -3.177
H 2.471 0.570 3.594
H 2.671 2.184 2.718
H 1.878 1.163 0.642
H 2.181 -1.368 0.706
H 1.670 -1.362 2.400
H -0.558 -0.875 1.654
H -2.200 -1.389 0.169
H -1.743 -1.680 -1.510
H -2.125 1.034 -0.161
H -3.084 0.313 -1.449
H -1.669 1.954 -2.473
H -0.244 1.399 -1.601
H -0.206 -0.385 -2.865

## CNc1ccccc1C(=O)N[C@@H]1C[C@@H]2CCOCC[C@@H]2[C@@H](N)C1, C18H27N3O2

Rotational constants (GHz): 0.549, 0.108, 0.104

50
C18H27N3O2
C -0.926 3.967 -4.718
N -0.561 3.219 -3.543
C -0.365 3.825 -2.336
C -0.318 5.226 -2.226
C -0.114 5.843 -1.003
C 0.049 5.092 0.157
C 0.022 3.709 0.060
C -0.166 3.057 -1.160
C -0.183 1.572 -1.228
O -0.801 0.949 -2.094
N 0.530 0.916 -0.280
C 0.572 -0.534 -0.229
C -0.646 -1.108 0.489
C -0.567 -2.633 0.577
C -1.846 -3.240 1.159
C -1.983 -3.211 2.672
O -1.113 -4.160 3.264
C 0.126 -3.646 3.709
C 0.795 -2.667 2.752
C 0.732 -3.081 1.277
C 1.944 -2.521 0.518
N 2.085 -3.193 -0.775
C 1.866 -0.990 0.429
H -1.112 3.266 -5.526
H -1.826 4.573 -4.570
H -0.118 4.631 -5.029
H -0.839 2.252 -3.477
H -0.453 5.833 -3.109
H -0.096 6.923 -0.955
H 0.181 5.572 1.115
H 0.113 3.119 0.963
H 1.126 1.443 0.331
H 0.545 -0.877 -1.266
H -1.543 -0.815 -0.060
H -0.718 -0.655 1.482
H -0.513 -3.001 -0.453
H -1.915 -4.289 0.866
H -2.704 -2.727 0.715
H -1.816 -2.212 3.086
H -2.995 -3.510 2.947
H 0.004 -3.166 4.687
H 0.760 -4.523 3.844
H 1.840 -2.589 3.066
H 0.373 -1.671 2.889
H 0.798 -4.171 1.219
H 2.839 -2.782 1.088
H 2.950 -2.912 -1.219
H 1.342 -2.931 -1.408
H 2.722 -0.610 -0.134
H 1.925 -0.565 1.437